Computed positions (Å) and forces (eV/Å, ±0.009), distorted molecules. Atoms in the order of the SMILES, hydrogens last

# C=C(/C=C/C(F)F)CF

Energy above the relaxed shape: 5.61 eV

atom x y z Fx Fy Fz
C1 -1.32 -0.84 2.01 5.14 3.42 0.83
C2 -0.11 -0.17 1.16 -9.74 -4.39 7.84
C3 -0.44 -0.22 -0.05 -2.03 0.44 -15.22
C4 0.41 0.24 -1.20 -1.89 -2.41 3.68
C5 0.09 0.02 -2.68 -4.10 3.29 1.81
F6 0.91 -0.70 -3.39 0.75 -0.04 -0.42
F7 0.11 1.42 -3.00 0.67 -0.94 -1.43
C8 0.95 0.46 1.72 3.30 -5.52 2.36
F9 1.09 1.65 1.38 1.44 6.50 -2.28
H10 -2.27 -1.03 1.52 0.48 -0.27 0.27
H11 -1.10 -0.68 3.15 -1.10 -0.74 -2.32
H12 -1.49 -0.53 -0.61 2.44 0.12 2.49
H13 1.20 0.87 -0.81 0.57 -0.09 -1.19
H14 -1.07 -0.19 -2.97 2.92 -0.32 1.10
H15 0.96 0.37 2.74 -0.36 -0.03 2.95
H16 1.71 -0.29 1.47 1.49 0.97 -0.47

# COC(=O)/C=C/CCl

Energy above the relaxed shape: 1.14 eV

atom x y z Fx Fy Fz
C1 2.77 1.22 -0.79 2.68 -3.89 -1.60
O2 1.85 0.48 0.00 3.51 0.36 1.00
C3 0.68 0.42 -0.44 -7.02 0.51 -3.39
O4 0.24 0.94 -1.53 2.14 -1.57 3.52
C5 -0.30 -0.36 0.51 2.31 2.68 -3.46
C6 -1.55 -0.35 0.11 -2.36 -2.40 0.07
C7 -2.59 -1.17 0.83 0.18 1.99 2.35
Cl8 -2.07 -1.91 2.40 0.29 -0.03 -0.41
H9 2.50 2.19 -0.91 -0.95 2.73 -0.29
H10 3.76 1.10 -0.34 -0.52 0.30 0.39
H11 2.94 0.71 -1.82 -0.90 0.88 1.45
H12 0.16 -0.78 1.34 0.13 -0.85 1.52
H13 -1.97 -0.01 -0.86 1.01 0.38 0.62
H14 -3.06 -1.95 0.31 -0.41 -1.00 -1.21
H15 -3.36 -0.49 1.22 -0.10 -0.09 -0.56